Conformers, calculated (gas phase, atoms numbered as in the SMILES, hydrogens last, machine-learned potential, ±0.1 kcal/mol)

C#CO[C@@]1(CN)CN[C@@H]2CC[C@@H](S(N)(=O)=O)[C@H](SC)O[C@]2(C)CS1:

{"conformer": "1", "shape": "C2-O3-C4-C5 58°; O3-C4-C5-N6 58°; C4-C5-N6-H28 -58°; C11-C12-S13-N14 -160°; C12-S13-N14-H39 -55°", "energy_above_the_lowest_kcal_per_mol": 0.00}
{"conformer": "2", "shape": "C2-O3-C4-C5 59°; O3-C4-C5-N6 64°; C4-C5-N6-H28 -71°; C11-C12-S13-N14 -160°; C12-S13-N14-H39 76°; hydrogen bond N8-H···O20 2.16 Å", "energy_above_the_lowest_kcal_per_mol": 0.93}
{"conformer": "3", "shape": "C2-O3-C4-C5 65°; O3-C4-C5-N6 -175°; C4-C5-N6-H28 63°; C11-C12-S13-N14 -48°; C12-S13-N14-H39 -124°", "energy_above_the_lowest_kcal_per_mol": 1.67}
{"conformer": "4", "shape": "C2-O3-C4-C5 57°; O3-C4-C5-N6 55°; C4-C5-N6-H28 60°; C11-C12-S13-N14 -52°; C12-S13-N14-H39 109°", "energy_above_the_lowest_kcal_per_mol": 1.96}
{"conformer": "5", "shape": "C2-O3-C4-C5 57°; O3-C4-C5-N6 57°; C4-C5-N6-H28 -59°; C11-C12-S13-N14 -60°; C12-S13-N14-H39 118°", "energy_above_the_lowest_kcal_per_mol": 2.33}

C#CO[C@@H]1[C@H](CN)[C@H]1B(O)O:

{"conformer": "1", "shape": "C2-O3-C4-C5 146°; C4-C5-C6-N7 -152°; C5-C6-N7-H17 -60°; C5-C8-B9-O10 -150°; C8-B9-O10-H20 -1°", "energy_above_the_lowest_kcal_per_mol": 0.00}
{"conformer": "2", "shape": "C2-O3-C4-C5 148°; C4-C5-C6-N7 82°; C5-C6-N7-H17 -69°; C5-C8-B9-O10 35°; C8-B9-O10-H20 180°", "energy_above_the_lowest_kcal_per_mol": 1.84}
{"conformer": "3", "shape": "C2-O3-C4-C5 147°; C4-C5-C6-N7 82°; C5-C6-N7-H17 173°; C5-C8-B9-O10 101°; C8-B9-O10-H20 5°", "energy_above_the_lowest_kcal_per_mol": 3.70}
{"conformer": "4", "shape": "C2-O3-C4-C5 -81°; C4-C5-C6-N7 -140°; C5-C6-N7-H17 175°; C5-C8-B9-O10 95°; C8-B9-O10-H20 7°", "energy_above_the_lowest_kcal_per_mol": 3.79}

C#CO[C@@H]1C[C@](F)(C(F)(F)OC(=O)c2ccccc2)CCN1:

{"conformer": "1", "shape": "C2-O3-C4-C5 67°; C5-C6-C8-F9 -63°; C6-C8-O11-C12 179°; C8-O11-C12-O13 3°; O11-C12-C14-C15 6°; O3 on C4 equatorial; F7 on C6 axial; C8 on C6 equatorial", "energy_above_the_lowest_kcal_per_mol": 0.00}
{"conformer": "2", "shape": "C2-O3-C4-C5 -178°; C5-C6-C8-F9 -179°; C6-C8-O11-C12 180°; C8-O11-C12-O13 3°; O11-C12-C14-C15 -174°", "energy_above_the_lowest_kcal_per_mol": 0.11}
{"conformer": "3", "shape": "C2-O3-C4-C5 176°; C5-C6-C8-F9 179°; C6-C8-O11-C12 84°; C8-O11-C12-O13 4°; O11-C12-C14-C15 179°", "energy_above_the_lowest_kcal_per_mol": 1.76}
{"conformer": "4", "shape": "C2-O3-C4-C5 66°; C5-C6-C8-F9 176°; C6-C8-O11-C12 88°; C8-O11-C12-O13 -7°; O11-C12-C14-C15 -5°; O3 on C4 equatorial; F7 on C6 axial; C8 on C6 equatorial", "energy_above_the_lowest_kcal_per_mol": 2.41}
{"conformer": "5", "shape": "C2-O3-C4-C5 66°; C5-C6-C8-F9 -59°; C6-C8-O11-C12 84°; C8-O11-C12-O13 4°; O11-C12-C14-C15 180°; O3 on C4 equatorial; F7 on C6 axial; C8 on C6 equatorial", "energy_above_the_lowest_kcal_per_mol": 2.55}